Enthalpies of homolysis of NC(=O)C1CC(C(F)(F)F)OC1=O, calculated (gas phase, 298.15 K, from a machine-learned potential, ±0.6 kcal/mol)

bond: radicals formed | enthalpy of homolysis (kcal/mol)
- C-F: NC(=O)C1CC([C](F)F)OC1=O + fluorine atom, [F] | 126.9
- N-H: [NH]C(=O)C1CC(C(F)(F)F)OC1=O + hydrogen atom, [H] | 115.3
- C-N: amino radical, [NH2] + O=[C]C1CC(C(F)(F)F)OC1=O | 105.0
- C-H: NC(=O)C1[CH]C(C(F)(F)F)OC1=O + hydrogen atom, [H] | 100.7
- C-H: NC(=O)C1C[C](C(F)(F)F)OC1=O + hydrogen atom, [H] | 99.4
- C-C: NC(=O)C1C[CH]OC1=O + F[C](F)F | 95.8
- C-H: NC(=O)[C]1CC(C(F)(F)F)OC1=O + hydrogen atom, [H] | 90.2
- C-C: N[C]=O + O=C1[CH]CC(C(F)(F)F)O1 | 84.0